# Calculated bonds broken and formed (isolated molecules, 298.15 K, bond dissociation enthalpies in kJ/mol, ±1.8 kJ/mol)

CCCNCF + hydrogen chloride (Cl) -> CC(Cl)CNCF + hydrogen ([H][H]): ΔH 49.0 kJ/mol
  broken: C-H in CCCNCF 413.7, Cl-H in hydrogen chloride (Cl) 431.1
  formed: C-Cl in CC(Cl)CNCF 360.4, H-H in hydrogen ([H][H]) 435.4